## Isomers, calculated (isolated molecules, 298.15 K, machine-learned potential, ±0.3 kcal/mol)

### C14H19FN2

isomer	relative enthalpy (kcal/mol)
F[C@H]1C[C@H](/C=C\c2ccn[nH]2)[C@H]2CCCC[C@@H]21	0.0
F[C@H]1C[C@H](/C=C/c2ccn[nH]2)[C@@H]2CCCC[C@@H]21	0.1
F[C@H]1C[C@H](/C=C/c2ccn[nH]2)[C@H]2CCCC[C@H]21	0.8
F[C@H]1C[C@H](/C=C\c2ccn[nH]2)[C@@H]2CCCC[C@@H]21	1.0

### C10H18O3S

isomer	relative enthalpy (kcal/mol)
CC(C)(C)CC(=O)/C=C\CS(C)(=O)=O	0.0
CC(C)(C)CC(=O)/C=C/CS(C)(=O)=O	0.4

### C7H14O2S

isomer	relative enthalpy (kcal/mol)
C[C@H]1CC[C@@H](S(C)(=O)=O)C1	0.0
C[C@H]1CC[C@H](S(C)(=O)=O)C1	0.0

### C3H4ClNO

isomer	relative enthalpy (kcal/mol)
C[C@](O)(Cl)C#N	0.0
N#C[C@H](O)CCl	2.9

### C8H10N2O

isomer	relative enthalpy (kcal/mol)
N[C@H]1C[N@]1Oc1ccccc1	0.0
N[C@H]1C[N@@]1Oc1ccccc1	1.0

### C15H14F3N3O2

isomer	relative enthalpy (kcal/mol)
CCc1nncc(Nc2cccc(/C=C\O)c2)c1OC(F)(F)F	0.0
CCc1nncc(Nc2cccc(/C=C/O)c2)c1OC(F)(F)F	0.2